# Conformers, calculated (isolated molecules, atoms numbered as in the SMILES, hydrogens last, machine-learned potential, ±0.4 kJ/mol)

## CCNC[C@H]1SCC[C@]23OC[C@H]2[C@@]13O

| conformer | shape | energy above the lowest (kJ/mol) |
| --- | --- | --- |
| 1 | C1-C2-N3-C4 -76°; C2-N3-C4-C5 -171°; N3-C4-C5-S6 171°; C12-C13-O14-H31 72°; C4 on C5 axial; O10 on C9 axial; C12 on C9 equatorial; C12 on C13 equatorial; O14 on C13 axial | 0.00 |
| 2 | C1-C2-N3-C4 176°; C2-N3-C4-C5 179°; N3-C4-C5-S6 177°; C12-C13-O14-H31 75° | 2.09 |
| 3 | C1-C2-N3-C4 -172°; C2-N3-C4-C5 -76°; N3-C4-C5-S6 179°; C12-C13-O14-H31 74° | 5.27 |
| 4 | C1-C2-N3-C4 -177°; C2-N3-C4-C5 -70°; N3-C4-C5-S6 176°; C12-C13-O14-H31 80° | 7.58 |
| 5 | C1-C2-N3-C4 -57°; C2-N3-C4-C5 -68°; N3-C4-C5-S6 179°; C12-C13-O14-H31 72° | 9.83 |

## CCCC(O)(O)c1ccc(C#N)cc1

| conformer | shape | energy above the lowest (kJ/mol) |
| --- | --- | --- |
| 1 | C1-C2-C3-C4 -177°; C2-C3-C4-O5 180°; C3-C4-O5-H22 -53°; C3-C4-O6-H23 175°; C3-C4-C7-C8 -84° | 0.00 |
| 2 | C1-C2-C3-C4 176°; C2-C3-C4-O5 59°; C3-C4-O5-H22 -56°; C3-C4-O6-H23 -180°; C3-C4-C7-C8 -99° | 0.60 |
| 3 | C1-C2-C3-C4 -68°; C2-C3-C4-O5 -172°; C3-C4-O5-H22 -178°; C3-C4-O6-H23 52°; C3-C4-C7-C8 -72° | 4.35 |
| 4 | C1-C2-C3-C4 -74°; C2-C3-C4-O5 -55°; C3-C4-O5-H22 56°; C3-C4-O6-H23 179°; C3-C4-C7-C8 -79° | 7.61 |

## N#Cc1cnc(Cl)c(Cl)c1NC(=O)[C@H]1C[C@H](C(F)F)N(C(F)F)C1

| conformer | shape | energy above the lowest (kJ/mol) |
| --- | --- | --- |
| 1 | C8-C10-N11-C12 -65°; C10-N11-C12-O13 10°; N11-C12-C14-C15 -60°; C15-C16-C17-F18 -53°; C16-N20-C21-F22 49°; hydrogen bond N11-H···N20 2.07 Å | 0.00 |
| 2 | C8-C10-N11-C12 -68°; C10-N11-C12-O13 11°; N11-C12-C14-C15 -53°; C15-C16-C17-F18 -52°; C16-N20-C21-F22 52° | 2.15 |
| 3 | C8-C10-N11-C12 -129°; C10-N11-C12-O13 -5°; N11-C12-C14-C15 -89°; C15-C16-C17-F18 56°; C16-N20-C21-F22 -82°; hydrogen bond N11-H···N20 2.05 Å | 6.72 |
| 4 | C8-C10-N11-C12 128°; C10-N11-C12-O13 3°; N11-C12-C14-C15 143°; C15-C16-C17-F18 -55°; C16-N20-C21-F22 -174° | 8.73 |
| 5 | C8-C10-N11-C12 -65°; C10-N11-C12-O13 10°; N11-C12-C14-C15 -61°; C15-C16-C17-F18 50°; C16-N20-C21-F22 50°; hydrogen bond N11-H···N20 2.04 Å | 12.80 |